Computed conformers (isolated molecules, atoms numbered as in the SMILES, hydrogens last, ±0.004 eV)

CC(C)[C@H]1C[C@@](Cl)(NC(=O)[C@@H]2CCCC[C@H]3CCC[C@H]32)C1

| conformer | shape | relative energy (eV) |
| --- | --- | --- |
| 1 | C1-C2-C4-C5 -170°; C5-C6-N8-C9 55°; C6-N8-C9-O10 -2°; N8-C9-C11-C12 53° | 0.000 |
| 2 | C1-C2-C4-C5 -54°; C5-C6-N8-C9 154°; C6-N8-C9-O10 -7°; N8-C9-C11-C12 -118° | 0.021 |
| 3 | C1-C2-C4-C5 66°; C5-C6-N8-C9 157°; C6-N8-C9-O10 -9°; N8-C9-C11-C12 69° | 0.068 |
| 4 | C1-C2-C4-C5 -170°; C5-C6-N8-C9 -52°; C6-N8-C9-O10 12°; N8-C9-C11-C12 58° | 0.068 |
| 5 | C1-C2-C4-C5 -170°; C5-C6-N8-C9 56°; C6-N8-C9-O10 -2°; N8-C9-C11-C12 54° | 0.080 |

CS(=O)(=O)[C@@H]1CCC[C@H](c2ccccc2)C1

| conformer | shape | relative energy (eV) |
| --- | --- | --- |
| 1 | C1-S2-C5-C6 -177°; C8-C9-C10-C11 117°; S2 on C5 equatorial; C10 on C9 equatorial | 0.000 |
| 2 | C1-S2-C5-C6 -62°; C8-C9-C10-C11 -63°; S2 on C5 equatorial; C10 on C9 equatorial | 0.012 |
| 3 | C1-S2-C5-C6 -68°; C8-C9-C10-C11 110° | 0.253 |
| 4 | C1-S2-C5-C6 -165°; C8-C9-C10-C11 126° | 0.266 |
| 5 | C1-S2-C5-C6 59°; C8-C9-C10-C11 116° | 0.285 |

NN(c1ccsc1)C(F)F

| conformer | shape | relative energy (eV) |
| --- | --- | --- |
| 1 | H11-N1-N2-C3 153°; N1-N2-C3-C4 -51°; N1-N2-C8-F9 56° | 0.000 |
| 2 | H11-N1-N2-C3 150°; N1-N2-C3-C4 -176°; N1-N2-C8-F9 63° | 0.007 |
| 3 | H11-N1-N2-C3 76°; N1-N2-C3-C4 168°; N1-N2-C8-F9 154° | 0.022 |
| 4 | H11-N1-N2-C3 39°; N1-N2-C3-C4 51°; N1-N2-C8-F9 77° | 0.056 |

16
NN(c1ccsc1)C(F)F conformer 1, 0.000 eV
N -0.6129 -0.3455 1.8246
N -0.7534 -0.4134 0.4152
C 0.1768 0.3904 -0.2771
C 0.3479 1.7672 0.0486
C 1.2434 2.3773 -0.7754
S 1.8753 1.3035 -1.9489
C 0.9585 -0.0049 -1.3297
C -0.9965 -1.6920 -0.1118
F -2.0953 -2.2154 0.4727
F 0.0142 -2.5817 0.1593
H -1.5175 -0.5445 2.2282
H 0.0396 -1.0601 2.1353
H -0.1735 2.2502 0.8580
H 1.5541 3.4078 -0.7630
H 1.0703 -0.9903 -1.7475
H -1.1310 -1.6485 -1.1886

16
NN(c1ccsc1)C(F)F conformer 2, 0.007 eV
N 1.1440 1.3037 1.1743
N 0.2564 0.9535 0.1285
C 0.3089 -0.4175 -0.2184
C -0.4446 -0.9748 -1.2954
C -0.1899 -2.3042 -1.4627
S 0.9660 -2.8778 -0.3451
C 1.1165 -1.3381 0.3880
C -1.0368 1.5004 0.2674
F -0.9640 2.8479 0.2171
F -1.5924 1.2135 1.4866
H 1.4130 2.2662 1.0283
H 0.6609 1.2405 2.0654
H -1.1165 -0.4185 -1.9302
H -0.6107 -2.9633 -2.2022
H 1.7996 -1.1697 1.1998
H -1.7104 1.1383 -0.5012

16
NN(c1ccsc1)C(F)F conformer 3, 0.022 eV
N 0.0641 1.4296 1.6342
N -0.5480 0.7116 0.5878
C 0.3044 0.0686 -0.3348
C -0.1283 -0.8935 -1.2994
C 0.8967 -1.3136 -2.0928
S 2.3760 -0.5589 -1.6974
C 1.6444 0.3395 -0.4362
C -1.6912 0.0327 1.0623
F -2.5769 -0.1671 0.0600
F -1.4060 -1.2122 1.5496
H 0.4142 2.2984 1.2545
H 0.8522 0.9013 1.9990
H -1.1393 -1.2497 -1.3914
H 0.8500 -2.0350 -2.8903
H 2.2316 1.0309 0.1410
H -2.1439 0.6176 1.8540

16
NN(c1ccsc1)C(F)F conformer 4, 0.056 eV
N -1.4509 -1.4271 -0.0894
N -0.1435 -0.9677 -0.3913
C 0.2553 0.2472 0.2209
C 0.1169 0.4345 1.6285
C 0.5842 1.6485 2.0360
S 1.2050 2.5593 0.7316
C 0.8246 1.3296 -0.3951
C 0.1080 -1.1510 -1.7663
F -0.5010 -0.2060 -2.5547
F 1.4278 -1.0366 -2.0135
H -2.0909 -0.6408 -0.0485
H -1.4292 -1.8697 0.8176
H -0.2968 -0.3013 2.3005
H 0.6054 2.0436 3.0369
H 1.0438 1.4608 -1.4391
H -0.2588 -2.1234 -2.0740